Reaction thermochemistry, calculated (gas phase, 298.15 K, ±0.6 kcal/mol)

reaction: type; ΔH (kcal/mol); ΔG (kcal/mol)
Fc1cc(Br)[nH]n1 + chlorine, ClCl ⇌ Fc1n[nH]c(Br)c1Cl + hydrogen chloride, Cl: chlorination of the aromatic ring; -23.5; -23.2
Fc1cc(S)[nH]n1 + nitric acid, O[N+](=O)[O-] ⇌ O=[N+]([O-])c1c(F)n[nH]c1S + water, O: nitration of the aromatic ring with nitric acid; -24.5; -22.8
Fc1cc[nH]n1 + nitric acid, O[N+](=O)[O-] ⇌ O=[N+]([O-])c1c[nH]nc1F + water, O: nitration of the aromatic ring with nitric acid; -23.5; -22.3
Fc1ccn[nH]1 + nitric acid, O[N+](=O)[O-] ⇌ O=[N+]([O-])c1cn[nH]c1F + water, O: nitration of the aromatic ring with nitric acid; -23.9; -22.7